Conformers (computed, isolated molecules, atoms numbered as in the SMILES, hydrogens last, ±0.004 eV)

**O=C1N[C@H](O)[C@@H]1Br**

conformer: shape; energy above the lowest (eV)
- 1: N3-C4-O5-H10 -67°; 0.000
- 2: N3-C4-O5-H10 103°; 0.189

**O=C1N[C@H](O)[C@H]1C(F)F**

conformer: shape | energy above the lowest (eV)
- 1: N3-C4-O5-H12 -48°; C4-C6-C7-F8 44° | 0.000
- 2: N3-C4-O5-H12 162°; C4-C6-C7-F8 45° | 0.039
- 3: N3-C4-O5-H12 -50°; C4-C6-C7-F8 176° | 0.069
- 4: N3-C4-O5-H12 95°; C4-C6-C7-F8 177° | 0.119
- 5: N3-C4-O5-H12 89°; C4-C6-C7-F8 171° | 0.121

**O=C1N[C@H](O)[C@@H]1C(F)F**

- 1: N3-C4-O5-H12 -59°; C4-C6-C7-F8 -45° | 0.000
- 2: N3-C4-O5-H12 -179°; C4-C6-C7-F8 -177° | 0.084
- 3: N3-C4-O5-H12 102°; C4-C6-C7-F8 -167° | 0.132
- 4: N3-C4-O5-H12 -167°; C4-C6-C7-F8 60° | 0.154

**O=C1N[C@H](O)[C@H]1O**

- 1: N3-C4-O5-H10 -50°; C4-C6-O7-H12 149° | 0.000
- 2: N3-C4-O5-H10 163°; C4-C6-O7-H12 145° | 0.048
- 3: N3-C4-O5-H10 99°; C4-C6-O7-H12 149° | 0.054

**O=C1N[C@H](O)[C@@H]1O**

- 1: N3-C4-O5-H10 -83°; C4-C6-O7-H12 -141°; hydrogen bond O5-H···O7 2.07 Å | 0.000
- 2: N3-C4-O5-H10 -75°; C4-C6-O7-H12 99°; hydrogen bond O5-H···O7 2.17 Å | 0.047
- 3: N3-C4-O5-H10 92°; C4-C6-O7-H12 -33°; hydrogen bond O7-H···O5 2.17 Å | 0.115

**O=C1N[C@H](O)[C@H]1c1ccc(Cl)cc1**

- 1: N3-C4-O5-H16 -50°; C4-C6-C7-C8 -48° | 0.000
- 2: N3-C4-O5-H16 92°; C4-C6-C7-C8 95° | 0.064
- 3: N3-C4-O5-H16 156°; C4-C6-C7-C8 -99° | 0.076